## Calculated conformers of CSc1c(C)c(O)nc2nncnc12 (gas phase, atoms numbered as in the SMILES, hydrogens last, from a machine-learned potential, ±0.1 kcal/mol)

conformer	shape	ΔE (kcal/mol)
1	C1-S2-C3-C4 139°; C4-C6-O7-H21 -179°	0.00
2	C1-S2-C3-C4 130°; C4-C6-O7-H21 2°	6.23